Bonds broken and formed, computed (gas phase, 298.15 K, bond dissociation enthalpies in kJ/mol, ±2 kJ/mol)

CCc1nc(C)c[nH]1 + ClCl (chlorine) → Cl (hydrogen chloride) + CCc1nc(C)c(Cl)[nH]1: ΔH -113 kJ/mol
  broken: H-C in CCc1nc(C)c[nH]1 502, Cl-Cl in ClCl (chlorine) 242
  formed: H-Cl in Cl (hydrogen chloride) 431, C-Cl in CCc1nc(C)c(Cl)[nH]1 426

CSCC(O)CCc1ccccc1 + ClCl (chlorine) → CSCC(O)CC(Cl)c1ccccc1 + Cl (hydrogen chloride): ΔH -126 kJ/mol
  broken: C-H in CSCC(O)CCc1ccccc1 372, Cl-Cl in ClCl (chlorine) 242
  formed: C-Cl in CSCC(O)CC(Cl)c1ccccc1 309, H-Cl in Cl (hydrogen chloride) 431

FC1CC1OC(F)(F)F + N (ammonia) → NC1CC1OC(F)(F)F + F (hydrogen fluoride): ΔH -30 kJ/mol
  broken: C-F in FC1CC1OC(F)(F)F 495, N-H in N (ammonia) 449
  formed: C-N in NC1CC1OC(F)(F)F 404, F-H in F (hydrogen fluoride) 570